Conformers, computed (isolated molecules, atoms numbered as in the SMILES, hydrogens last, from a machine-learned potential, ±0.1 kcal/mol)

**F[C@H]1C=CCC[C@@H]1c1ccc(Cl)cc1**

| conformer | shape | ΔE (kcal/mol) |
| --- | --- | --- |
| 1 | C6-C7-C8-C9 129° | 0.00 |
| 2 | C6-C7-C8-C9 -92° | 0.53 |

**F[C@H]1CCC=C[C@H]1[C@H]1CO1**

| conformer | shape | ΔE (kcal/mol) |
| --- | --- | --- |
| 1 | C6-C7-C8-C9 -144° | 0.00 |
| 2 | C6-C7-C8-C9 -23° | 0.35 |
| 3 | C6-C7-C8-C9 -143° | 0.43 |
| 4 | C6-C7-C8-C9 104° | 1.60 |

**F[C@H]1CCC=C[C@@H]1[C@H]1CO1**

| conformer | shape | ΔE (kcal/mol) |
| --- | --- | --- |
| 1 | C6-C7-C8-C9 -29° | 0.00 |
| 2 | C6-C7-C8-C9 94° | 0.27 |
| 3 | C6-C7-C8-C9 -145° | 0.45 |
| 4 | C6-C7-C8-C9 -32° | 0.93 |
| 5 | C6-C7-C8-C9 84° | 1.60 |

**F[C@H]1CCC=C[C@@H]1[C@@H]1CO1**

| conformer | shape | ΔE (kcal/mol) |
| --- | --- | --- |
| 1 | C6-C7-C8-C9 143° | 0.00 |
| 2 | C6-C7-C8-C9 14° | 0.86 |
| 3 | C6-C7-C8-C9 32° | 1.31 |
| 4 | C6-C7-C8-C9 144° | 1.33 |
| 5 | C6-C7-C8-C9 -71° | 3.22 |

**F[C@H]1CCC=C[C@H]1Oc1ccccc1**

| conformer | shape | ΔE (kcal/mol) |
| --- | --- | --- |
| 1 | C6-C7-O8-C9 -138°; C7-O8-C9-C10 -24° | 0.00 |
| 2 | C6-C7-O8-C9 -77°; C7-O8-C9-C10 1° | 0.11 |
| 3 | C6-C7-O8-C9 -164°; C7-O8-C9-C10 9° | 0.49 |
| 4 | C6-C7-O8-C9 -171°; C7-O8-C9-C10 -109° | 0.93 |

**F[C@H]1CCC=C[C@H]1c1ccccc1**

| conformer | shape | ΔE (kcal/mol) |
| --- | --- | --- |
| 1 | C6-C7-C8-C9 -152° | 0.00 |
| 2 | C6-C7-C8-C9 -139° | 0.12 |
| 3 | C6-C7-C8-C9 -72° | 3.51 |